# Conformers (calculated, gas phase, atoms numbered as in the SMILES, hydrogens last, ±0.4 kJ/mol)

## CC(C)(C)CC(=O)C(=O)CS

conformer: shape | ΔE (kJ/mol)
1: C1-C2-C5-C6 -61°; C2-C5-C6-O7 89°; C5-C6-C8-O9 -13°; C6-C8-C10-S11 -71°; C8-C10-S11-H25 79° | 0.0
2: C1-C2-C5-C6 -174°; C2-C5-C6-O7 -79°; C5-C6-C8-O9 -4°; C6-C8-C10-S11 -75°; C8-C10-S11-H25 77° | 2.7
3: C1-C2-C5-C6 -63°; C2-C5-C6-O7 5°; C5-C6-C8-O9 -10°; C6-C8-C10-S11 -72°; C8-C10-S11-H25 78° | 3.7
4: C1-C2-C5-C6 67°; C2-C5-C6-O7 -83°; C5-C6-C8-O9 10°; C6-C8-C10-S11 -168°; C8-C10-S11-H25 -26° | 5.3
5: C1-C2-C5-C6 -67°; C2-C5-C6-O7 86°; C5-C6-C8-O9 -15°; C6-C8-C10-S11 -165°; C8-C10-S11-H25 -30° | 5.4

## Cc1nc(N)c(/N=C\c2ccccc2)s1

1: N3-C4-N5-H19 -30°; C4-C6-N7-C8 176°; N7-C8-C9-C10 -57° | 0.0
2: N3-C4-N5-H19 -163°; C4-C6-N7-C8 176°; N7-C8-C9-C10 -56° | 0.1
3: N3-C4-N5-H19 164°; C4-C6-N7-C8 -175°; N7-C8-C9-C10 -127° | 0.1
4: N3-C4-N5-H19 29°; C4-C6-N7-C8 -48°; N7-C8-C9-C10 166° | 11.9

## C=CCc1sc([P@](C)COC)cc1C#N

1: C1-C2-C3-C4 -113°; C2-C3-C4-S5 -98°; S5-C6-P7-C8 -131°; C6-P7-C9-O10 57°; P7-C9-O10-C11 -178° | 0.0
2: C1-C2-C3-C4 -120°; C2-C3-C4-S5 79°; S5-C6-P7-C8 -131°; C6-P7-C9-O10 58°; P7-C9-O10-C11 -175° | 0.2
3: C1-C2-C3-C4 -119°; C2-C3-C4-S5 71°; S5-C6-P7-C8 44°; C6-P7-C9-O10 177°; P7-C9-O10-C11 80° | 1.7
4: C1-C2-C3-C4 -112°; C2-C3-C4-S5 -93°; S5-C6-P7-C8 -173°; C6-P7-C9-O10 177°; P7-C9-O10-C11 79° | 5.8

## CO[C@H](O)C[S@](C)=O

1: C1-O2-C3-O4 -60°; O2-C3-O4-H13 -74°; O2-C3-C5-S6 56°; C3-C5-S6-C7 165°; hydrogen bond O4-H···O8 1.89 Å | 0.0
2: C1-O2-C3-O4 -62°; O2-C3-O4-H13 -174°; O2-C3-C5-S6 -174°; C3-C5-S6-C7 76°; hydrogen bond O4-H···O8 1.88 Å | 10.0
3: C1-O2-C3-O4 -65°; O2-C3-O4-H13 -67°; O2-C3-C5-S6 64°; C3-C5-S6-C7 -92° | 15.3
4: C1-O2-C3-O4 -72°; O2-C3-O4-H13 -59°; O2-C3-C5-S6 -76°; C3-C5-S6-C7 81° | 15.9
5: C1-O2-C3-O4 -68°; O2-C3-O4-H13 -60°; O2-C3-C5-S6 -174°; C3-C5-S6-C7 174° | 17.4

## CO[C@H](O)C[S@@](C)=O

1: C1-O2-C3-O4 -62°; O2-C3-O4-H13 -76°; O2-C3-C5-S6 69°; C3-C5-S6-C7 -77°; hydrogen bond O4-H···O8 1.82 Å | 0.0
2: C1-O2-C3-O4 -62°; O2-C3-O4-H13 -166°; O2-C3-C5-S6 -170°; C3-C5-S6-C7 -164°; hydrogen bond O4-H···O8 1.91 Å | 7.6
3: C1-O2-C3-O4 -72°; O2-C3-O4-H13 -58°; O2-C3-C5-S6 -64°; C3-C5-S6-C7 -168° | 13.3
4: C1-O2-C3-O4 -67°; O2-C3-O4-H13 -64°; O2-C3-C5-S6 -64°; C3-C5-S6-C7 93° | 15.6
5: C1-O2-C3-O4 53°; O2-C3-O4-H13 -167°; O2-C3-C5-S6 -168°; C3-C5-S6-C7 -166°; hydrogen bond O4-H···O8 1.89 Å | 16.5

## C1CC[C@]2(CCc3nn[nH]n3)C[C@H]2NC1

1: C3-C4-C5-C6 -82°; C4-C5-C6-C7 179°; C5-C6-C7-N8 -73° | 0.0
2: C3-C4-C5-C6 -84°; C4-C5-C6-C7 178°; C5-C6-C7-N8 -81° | 7.2
3: C3-C4-C5-C6 -83°; C4-C5-C6-C7 -178°; C5-C6-C7-N8 77° | 11.5
4: C3-C4-C5-C6 -74°; C4-C5-C6-C7 -62°; C5-C6-C7-N8 -68° | 11.6
5: C3-C4-C5-C6 -84°; C4-C5-C6-C7 180°; C5-C6-C7-N8 -77° | 11.7